## Conformers (computed, isolated molecules, atoms numbered as in the SMILES, hydrogens last, ±0.1 kcal/mol)

### CC(C)(N)CC(F)(F)F

conformer,shape,energy above the lowest (kcal/mol)
1,C1-C2-N4-H16 -55°; C1-C2-C5-C6 52°; C2-C5-C6-F7 -72°,0.00
2,C1-C2-N4-H16 -53°; C1-C2-C5-C6 -61°; C2-C5-C6-F7 -61°,0.86
3,C1-C2-N4-H16 180°; C1-C2-C5-C6 -62°; C2-C5-C6-F7 -60°,1.06
4,C1-C2-N4-H16 -55°; C1-C2-C5-C6 -51°; C2-C5-C6-F7 -177°,2.23

### CC(C)(N)CC(N)=O

conformer,shape,energy above the lowest (kcal/mol)
1,C1-C2-N4-H15 52°; C1-C2-C5-C6 49°; C2-C5-C6-N7 54°; C5-C6-N7-H19 -18°; hydrogen bond N7-H···N4 2.07 Å,0.00
2,C1-C2-N4-H15 -161°; C1-C2-C5-C6 -177°; C2-C5-C6-N7 82°; C5-C6-N7-H19 -174°,1.72
3,C1-C2-N4-H15 -179°; C1-C2-C5-C6 -177°; C2-C5-C6-N7 154°; C5-C6-N7-H19 171°; hydrogen bond N4-H···O8 2.17 Å,1.72
4,C1-C2-N4-H15 -73°; C1-C2-C5-C6 55°; C2-C5-C6-N7 -123°; C5-C6-N7-H19 178°; hydrogen bond N4-H···O8 2.19 Å,1.91
5,C1-C2-N4-H15 -56°; C1-C2-C5-C6 -66°; C2-C5-C6-N7 -110°; C5-C6-N7-H19 5°,3.28